Calculated conformers (isolated molecules, atoms numbered as in the SMILES, hydrogens last, ±0.004 eV):

CC(C)CN(C)C(=O)CCCl

conformer: shape | ΔE (eV)
1: C1-C2-C4-N5 -177°; C2-C4-N5-C6 65°; C4-N5-C7-O8 172°; N5-C7-C9-C10 -176°; C7-C9-C10-Cl11 -179° | 0.000
2: C1-C2-C4-N5 58°; C2-C4-N5-C6 66°; C4-N5-C7-O8 -7°; N5-C7-C9-C10 -156°; C7-C9-C10-Cl11 73° | 0.035
3: C1-C2-C4-N5 58°; C2-C4-N5-C6 -104°; C4-N5-C7-O8 171°; N5-C7-C9-C10 123°; C7-C9-C10-Cl11 -70° | 0.048
4: C1-C2-C4-N5 -61°; C2-C4-N5-C6 98°; C4-N5-C7-O8 7°; N5-C7-C9-C10 -179°; C7-C9-C10-Cl11 179° | 0.061

OC[C@@H]1C[N@@]1B(O)O

1: H9-O1-C2-C3 43°; O1-C2-C3-C4 34°; C4-N5-B6-O7 124°; N5-B6-O7-H15 175°; N5-B6-O8-H16 0° | 0.000
2: H9-O1-C2-C3 39°; O1-C2-C3-C4 34°; C4-N5-B6-O7 142°; N5-B6-O7-H15 1°; N5-B6-O8-H16 -175° | 0.015
3: H9-O1-C2-C3 -51°; O1-C2-C3-C4 147°; C4-N5-B6-O7 130°; N5-B6-O7-H15 175°; N5-B6-O8-H16 1° | 0.042

OC[C@@H]1C[N@]1B(O)O

1: H9-O1-C2-C3 -63°; O1-C2-C3-C4 150°; C4-N5-B6-O7 55°; N5-B6-O7-H15 0°; N5-B6-O8-H16 -174°; hydrogen bond O1-H···O8 2.02 Å | 0.000
2: H9-O1-C2-C3 68°; O1-C2-C3-C4 143°; C4-N5-B6-O7 -126°; N5-B6-O7-H15 14°; N5-B6-O8-H16 177°; hydrogen bond O7-H···O1 1.96 Å | 0.030
3: H9-O1-C2-C3 68°; O1-C2-C3-C4 144°; C4-N5-B6-O7 -123°; N5-B6-O7-H15 12°; N5-B6-O8-H16 3°; hydrogen bond O7-H···O1 1.94 Å | 0.109

C[Si](C)(C)[C@@H]1CO[C@@H](C#N)[C@H]1[N+](=O)[O-]

1: C1-Si2-C5-C6 56°; C8-C11-N12-O13 -65° | 0.000
2: C1-Si2-C5-C6 -55°; C8-C11-N12-O13 85° | 0.047